Reaction enthalpies from bond strengths, computed (gas phase, 298.15 K, bond dissociation enthalpies in kJ/mol, machine-learned potential, ±2 kJ/mol)

Nc1ccc(CS)cc1 + hydrogen chloride, Cl -> Nc1ccc(CCl)cc1 + hydrogen sulfide, S
Broken: C-S in Nc1ccc(CS)cc1 257.7, Cl-H in hydrogen chloride, Cl 431.1
Formed: C-Cl in Nc1ccc(CCl)cc1 298.6, S-H in hydrogen sulfide, S 380.5
ΔH = 688.8 - 679.1 = 9.7 kJ/mol